Calculated effects of one substituent (gas phase, 298.15 K, machine-learned potential, ±2 kJ/mol):

Bond dissociation enthalpy

substituent: molecule; product; bond dissociation enthalpy (kJ/mol)
vinyl: C=Cc1ccc(C(C)C)[nH]1; C=Cc1[c]cc(C(C)C)[nH]1 + [H]; 499.1
trifluoromethyl: CC(C)c1ccc(C(F)(F)F)[nH]1; CC(C)c1c[c]c(C(F)(F)F)[nH]1 + [H]; 502.6
cyano: CC(C)c1ccc(C#N)[nH]1; CC(C)c1c[c]c(C#N)[nH]1 + [H]; 503.5
benzyl: CC(C)c1ccc(Cc2ccccc2)[nH]1; CC(C)c1c[c]c(Cc2ccccc2)[nH]1 + [H]; 498.3
methylsulfonyl: CC(C)c1ccc(S(C)(=O)=O)[nH]1; CC(C)c1c[c]c(S(C)(=O)=O)[nH]1 + [H]; 503.6
methylthio: CSc1ccc(C(C)C)[nH]1; CSc1[c]cc(C(C)C)[nH]1 + [H]; 500.2
tert-butyl: CC(C)c1ccc(C(C)(C)C)[nH]1; CC(C)c1c[c]c(C(C)(C)C)[nH]1 + [H]; 496.7
mercapto: CC(C)c1ccc(S)[nH]1; CC(C)c1c[c]c(S)[nH]1 + [H]; 501.0
acetoxy: CC(=O)Oc1ccc(C(C)C)[nH]1; CC(=O)Oc1[c]cc(C(C)C)[nH]1 + [H]; 504.7
hydroxymethyl: CC(C)c1ccc(CO)[nH]1; CC(C)c1c[c]c(CO)[nH]1 + [H]; 498.5
fluoro: CC(C)c1ccc(F)[nH]1; CC(C)c1c[c]c(F)[nH]1 + [H]; 506.6
methoxy: COc1ccc(C(C)C)[nH]1; COc1[c]cc(C(C)C)[nH]1 + [H]; 502.1
phenyl: CC(C)c1ccc(-c2ccccc2)[nH]1; CC(C)c1c[c]c(-c2ccccc2)[nH]1 + [H]; 497.0
acetamido: CC(=O)Nc1ccc(C(C)C)[nH]1; CC(=O)Nc1[c]cc(C(C)C)[nH]1 + [H]; 501.2
H: CC(C)c1ccc[nH]1; CC(C)c1c[c]c[nH]1 + [H]; 498.6
acetyl: CC(=O)c1ccc(C(C)C)[nH]1; CC(=O)c1[c]cc(C(C)C)[nH]1 + [H]; 498.0
cyclopropyl: CC(C)c1ccc(C2CC2)[nH]1; CC(C)c1c[c]c(C2CC2)[nH]1 + [H]; 498.3
methyl: Cc1ccc(C(C)C)[nH]1; Cc1[c]cc(C(C)C)[nH]1 + [H]; 498.4
hydroxy: CC(C)c1ccc(O)[nH]1; CC(C)c1c[c]c(O)[nH]1 + [H]; 502.3
ethyl: CCc1ccc(C(C)C)[nH]1; CCc1[c]cc(C(C)C)[nH]1 + [H]; 498.1

ethynyl: C#CCC(=O)CC(O)CC#C; C#CC[C]=O + C#CCC([CH2])O; 364.5
2-thienyl: C#CCC(O)CC(=O)Cc1cccs1; C#CCC([CH2])O + O=[C]Cc1cccs1; 362.6
methyl: C#CCC(O)CC(=O)CC; C#CCC([CH2])O + CC[C]=O; 363.5
acetoxy: C#CCC(O)CC(=O)COC(C)=O; C#CCC([CH2])O + CC(=O)OC[C]=O; 366.7
2-oxopropyl: C#CCC(O)CC(=O)CCC(C)=O; C#CCC([CH2])O + CC(=O)CC[C]=O; 369.8
H: C#CCC(O)CC(C)=O; C#CCC([CH2])O + C[C]=O; 362.4

Deprotonation enthalpy

substituent: molecule; product; deprotonation enthalpy (kJ/mol)
isopropyl: CSC(CC(C)C)OC(C)=O; [CH2-]C(=O)OC(CC(C)C)SC; 1517.9
4-fluorophenyl: CSC(Cc1ccc(F)cc1)OC(C)=O; [CH2-]C(=O)OC(Cc1ccc(F)cc1)SC; 1511.5
4-aminophenyl: CSC(Cc1ccc(N)cc1)OC(C)=O; [CH2-]C(=O)OC(Cc1ccc(N)cc1)SC; 1526.2
phenoxy: CSC(COc1ccccc1)OC(C)=O; [CH2-]C(=O)OC(COc1ccccc1)SC; 1500.5
H: CSC(C)OC(C)=O; [CH2-]C(=O)OC(C)SC; 1524.7
silyl: CSC(C[SiH3])OC(C)=O; [CH2-]C(=O)OC(C[SiH3])SC; 1511.6